## Calculated geometry (isolated molecules, Å, at the energy minimum)

### CO[C@H]1C[C@H]2CCO[C@@H]2C1, C8H14O2

24
CO[C@H]1C[C@H]2CCO[C@@H]2C1
H 2.944 1.482 1.409
H -0.370 -0.846 -1.665
H 3.109 0.609 2.944
H 3.708 -0.121 1.437
H -3.525 0.984 -0.938
C 2.920 0.496 1.880
H -1.072 0.896 0.690
C -0.804 -0.726 -0.666
H -2.764 -0.941 0.208
H 0.463 -2.354 0.122
H -0.326 -1.357 1.349
H 2.179 -0.736 -0.139
H 1.180 1.018 -1.344
C -0.683 0.739 -0.328
C -2.311 -0.849 -0.779
H -2.657 -1.676 -1.396
H 1.130 1.857 0.215
O 1.662 -0.123 1.742
C 1.308 -0.334 0.389
C 0.809 0.966 -0.320
O -1.513 1.392 -1.262
C 0.128 -1.346 0.357
H -2.855 0.442 -2.485
C -2.659 0.526 -1.418

Rotational constants (GHz): 3.417, 0.799, 0.699

### CO[C@H]1C[C@@H]2CCO[C@H]2C1, C8H14O2

24
CO[C@H]1C[C@@H]2CCO[C@H]2C1
H -0.563 -1.201 -1.241
H 0.383 -1.093 1.004
H -0.145 1.909 1.068
H -0.439 0.250 -2.255
O -2.391 -0.239 0.150
C 2.937 -0.645 0.305
O 2.092 -0.745 -0.863
H 2.415 1.120 1.495
C 1.002 0.109 -0.601
C -0.346 -0.132 -1.241
H 3.215 -1.659 0.588
C 2.128 0.071 1.423
C 0.722 -0.060 0.871
C -0.465 0.865 1.053
H -3.674 0.503 -1.294
H 3.843 -0.094 0.047
C -3.291 -0.449 -0.913
H -1.695 1.508 -0.653
H 1.303 1.154 -0.780
H 2.283 -0.397 2.393
H -4.117 -1.038 -0.525
H -1.071 0.675 1.934
C -1.300 0.579 -0.226
H -2.824 -0.992 -1.739

Rotational constants (GHz): 3.284, 0.816, 0.715

### C=C(/C=C/C#N)OC(C)=O, C7H7NO2

17
C=C(/C=C/C#N)OC(C)=O
H 2.145 1.716 0.548
O 0.537 -0.404 0.000
C 1.189 1.914 0.096
C 0.309 0.949 -0.188
C -0.981 1.220 -0.794
H 1.765 -2.660 0.133
H 0.279 -2.780 1.063
H 1.841 -2.711 1.914
N -4.168 0.838 -2.158
C 1.192 -0.861 1.113
H 0.916 2.934 -0.126
C -3.143 0.597 -1.675
H -1.190 2.257 -1.019
C -1.888 0.273 -1.080
O 1.612 -0.159 1.985
C 1.281 -2.355 1.057
H -1.695 -0.768 -0.869

Rotational constants (GHz): 2.763, 0.652, 0.549

### ClC/C=C/C=C/C=C/c1ccncc1, C12H12ClN

26
ClC/C=C/C=C/C=C/c1ccncc1
H -0.721 2.870 -3.165
C -0.113 0.400 -0.043
H -0.256 0.802 -2.090
H -1.237 5.286 -3.063
H 0.818 -3.609 -0.326
H 0.376 -1.442 1.858
H -0.651 2.879 1.130
C -1.100 4.722 -2.150
H -0.172 0.781 0.970
H 1.461 -5.743 0.478
C -0.324 1.219 -1.091
C 0.436 -1.828 0.846
H 2.334 -5.723 2.024
C -0.770 3.359 0.170
H 0.974 -3.687 2.733
C 0.771 -3.225 0.688
C 1.030 -4.051 1.713
C 1.399 -5.475 1.529
H -1.163 5.278 1.038
N -1.226 5.407 -1.012
C -1.059 4.714 0.120
H 0.269 -1.388 -1.204
C 0.207 -0.998 -0.193
Cl 0.164 -6.554 2.269
C -0.811 3.364 -2.207
C -0.635 2.644 -1.024

Rotational constants (GHz): 3.340, 0.122, 0.120